Bond lengths and angles of NC(=O)[C@@H]1CC(=O)N(Cl)C1 (computed, gas phase, atoms numbered as in the SMILES, hydrogens last):

bond: length (Å)
- N1-C2: 1.356
- C2=O3: 1.215
- C2-C4: 1.517
- C4-C5: 1.532
- C5-C6: 1.517
- C6=O7: 1.203
- C6-N8: 1.385
- N8-Cl9: 1.687
- N8-C10: 1.455
- C10-C4: 1.535

angle: value (degrees)
- N1-C2-O3: 122.9
- N1-C2-C4: 115.5
- O3-C2-C4: 121.6
- C2-C4-C5: 112.3
- C2-C4-C10: 111.3
- C5-C4-C10: 103.0
- C4-C5-C6: 105.1
- C5-C6-O7: 128.2
- C5-C6-N8: 105.7
- O7-C6-N8: 126.1
- C6-N8-Cl9: 119.2
- C6-N8-C10: 113.2
- Cl9-N8-C10: 118.6
- N8-C10-C4: 100.9